## Calculated conformers (isolated molecules, atoms numbered as in the SMILES, hydrogens last, ±0.4 kJ/mol)

### C=CC/C=C/CO[C@@H](C=C)c1ccc(N)cc1

conformer  shape                                                                                     relative energy (kJ/mol)
1          C1-C2-C3-C4 115°; C2-C3-C4-C5 113°; C4-C5-C6-O7 121°; C5-C6-O7-C8 -65°; C6-O7-C8-C9 176°  0.0
2          C1-C2-C3-C4 115°; C2-C3-C4-C5 113°; C4-C5-C6-O7 117°; C5-C6-O7-C8 -63°; C6-O7-C8-C9 174°  1.0
3          C1-C2-C3-C4 -11°; C2-C3-C4-C5 117°; C4-C5-C6-O7 123°; C5-C6-O7-C8 -71°; C6-O7-C8-C9 171°  1.1
4          C1-C2-C3-C4 -118°; C2-C3-C4-C5 11°; C4-C5-C6-O7 123°; C5-C6-O7-C8 -65°; C6-O7-C8-C9 176°  2.3
5          C1-C2-C3-C4 114°; C2-C3-C4-C5 114°; C4-C5-C6-O7 117°; C5-C6-O7-C8 -64°; C6-O7-C8-C9 178°  2.4

### C=CC/C=C\CO[C@@H](C=C)c1ccc(N)cc1

conformer  shape                                                                                      relative energy (kJ/mol)
1          C1-C2-C3-C4 -9°; C2-C3-C4-C5 102°; C4-C5-C6-O7 129°; C5-C6-O7-C8 -63°; C6-O7-C8-C9 176°    0.0
2          C1-C2-C3-C4 -9°; C2-C3-C4-C5 102°; C4-C5-C6-O7 130°; C5-C6-O7-C8 -65°; C6-O7-C8-C9 176°    0.4
3          C1-C2-C3-C4 115°; C2-C3-C4-C5 108°; C4-C5-C6-O7 128°; C5-C6-O7-C8 -64°; C6-O7-C8-C9 177°   0.6
4          C1-C2-C3-C4 9°; C2-C3-C4-C5 -91°; C4-C5-C6-O7 -121°; C5-C6-O7-C8 -179°; C6-O7-C8-C9 171°   4.4
5          C1-C2-C3-C4 120°; C2-C3-C4-C5 119°; C4-C5-C6-O7 -108°; C5-C6-O7-C8 167°; C6-O7-C8-C9 170°  5.8

### C=CC/C=C\CO[C@@H](C=C)c1ccco1

conformer  shape                                                                                      relative energy (kJ/mol)
1          C1-C2-C3-C4 129°; C2-C3-C4-C5 -140°; C4-C5-C6-O7 134°; C5-C6-O7-C8 -64°; C6-O7-C8-C9 175°  0.0
2          C1-C2-C3-C4 -10°; C2-C3-C4-C5 94°; C4-C5-C6-O7 117°; C5-C6-O7-C8 -66°; C6-O7-C8-C9 169°    0.8
3          C1-C2-C3-C4 114°; C2-C3-C4-C5 114°; C4-C5-C6-O7 114°; C5-C6-O7-C8 -64°; C6-O7-C8-C9 172°   1.2
4          C1-C2-C3-C4 13°; C2-C3-C4-C5 -79°; C4-C5-C6-O7 118°; C5-C6-O7-C8 -173°; C6-O7-C8-C9 172°   5.4
5          C1-C2-C3-C4 124°; C2-C3-C4-C5 -85°; C4-C5-C6-O7 132°; C5-C6-O7-C8 -179°; C6-O7-C8-C9 169°  9.4